**Geometry (calculated, gas phase, Å, at the energy minimum)**

CNC[P@@](C)c1c(C(=O)NC(=O)Cl)nnn1C(=O)OB(O)O, C8H12BClN5O6P:

34
CNC[P@@](C)c1c(C(=O)NC(=O)Cl)nnn1C(=O)OB(O)O C8H12BClN5O6P
B 2.8240 -0.6051 -3.9605
H -3.8279 0.0291 -0.7266
O -2.3096 -0.1787 2.0397
C -0.0953 -0.3833 -0.0724
N -3.7847 -0.0290 0.2804
H 0.1636 2.7433 1.2675
O 2.5399 0.1701 -1.2404
H 1.7657 -1.2419 -5.4509
C 1.2169 2.4876 1.1520
H -0.0991 -2.9906 1.3887
O 2.6687 -1.0061 -5.2358
O 4.0203 -0.2203 -3.4995
Cl -6.3159 0.2557 -0.1432
H 3.9852 0.0348 -2.5711
C 0.8696 0.4994 2.5035
C 0.0905 -2.1764 2.0864
P 1.0892 -0.8797 1.2539
H 1.7864 3.4138 1.1207
H -0.1881 0.7446 2.5948
C -1.4639 -0.2076 -0.1811
H -0.8464 -1.8063 2.4929
H 2.6227 1.4852 2.2307
N -0.7490 -0.0610 -2.2250
C 1.6223 -0.2212 -1.9060
O 1.6429 -0.6300 -3.1570
N -1.8028 -0.0161 -1.4940
N 1.6380 1.7037 2.3012
C -4.9577 0.0603 0.9911
H 0.7079 -2.5701 2.8942
O -5.1134 0.0175 2.1618
H 1.3461 1.9758 0.1911
C -2.5197 -0.1484 0.8536
N 0.2990 -0.2811 -1.3841
H 1.1745 0.0319 3.4433

Rotational constants (GHz): 0.345, 0.129, 0.104

Br[C@@H]1C[C@@H]2CCC[C@H]1C2, C8H13Br:

22
Br[C@@H]1C[C@@H]2CCC[C@H]1C2 C8H13Br
Br -1.1573 0.5179 2.7925
H 1.6650 -0.7132 1.5986
C 1.4854 0.1904 -0.4015
H -1.9154 -0.6065 0.2018
H 0.5874 -2.3240 0.0752
C 0.2473 0.8503 -1.0200
C -0.0243 -1.5524 0.5500
C -0.3715 1.5983 0.1795
H 0.5013 1.5319 -1.8312
H -0.4353 -1.9855 1.4622
H -1.4595 1.5795 0.1559
C -0.6911 -0.2464 -1.5288
H -1.5543 0.1988 -2.0276
H 1.9197 -0.5791 -1.0403
H -0.0630 2.6427 0.2012
C 0.1873 0.8661 1.4189
C -1.1645 -1.1410 -0.3826
C 0.9011 -0.3841 0.8943
H -1.6600 -2.0288 -0.7769
H 0.9041 1.4933 1.9406
H -0.1598 -0.8406 -2.2772
H 2.2573 0.9322 -0.1844

Rotational constants (GHz): 2.186, 0.796, 0.755